**Reaction energies, calculated (isolated molecules, 298.15 K, ±2 kJ/mol)**

{"reaction": "CC(C)(Cl)C1CO1 + hydrogen chloride, Cl → isopropyloxirane, CC(C)C1CO1 + chlorine, ClCl", "heat_of_reaction_kj_per_mol": 134}
{"reaction": "CC(CCl)C1CO1 + hydrogen chloride, Cl → isopropyloxirane, CC(C)C1CO1 + chlorine, ClCl", "heat_of_reaction_kj_per_mol": 119}
{"reaction": "COc1cnsc1[N+](=O)[O-] + water, O → COc1cnsc1 + nitric acid, O[N+](=O)[O-]", "heat_of_reaction_kj_per_mol": 86}
{"reaction": "ClCOc1cnsc1 + hydrogen chloride, Cl → COc1cnsc1 + chlorine, ClCl", "heat_of_reaction_kj_per_mol": 124}
{"reaction": "Clc1ccc(Cl)[nH]1 + hydrogen chloride, Cl → Clc1ccc[nH]1 + chlorine, ClCl", "heat_of_reaction_kj_per_mol": 110}
{"reaction": "O=[N+]([O-])c1c[nH]c(Cl)c1 + water, O → Clc1ccc[nH]1 + nitric acid, O[N+](=O)[O-]", "heat_of_reaction_kj_per_mol": 124}